**Calculated reaction enthalpies from bond strengths (gas phase, 298.15 K, bond dissociation enthalpies in kJ/mol, ±2 kJ/mol)**

CC(=O)C1CCCC1CN + hydrogen fluoride (F) -> NCC1CCCC1F + acetaldehyde (CC=O)
Broken: C-C in CC(=O)C1CCCC1CN 344.8, F-H in hydrogen fluoride (F) 570.3
Formed: C-F in NCC1CCCC1F 473.1, C-H in acetaldehyde (CC=O) 372.9
ΔH = 915.1 - 846.0 = 69.1 kJ/mol